Relaxed molecules, computed positions (Å). Atoms in the order of the SMILES, hydrogens last

19
C6H7NO5
O -1.822 -0.228 1.360
C -1.003 -0.156 0.438
C -0.118 0.989 0.295
C -0.222 1.979 1.206
O -1.037 2.033 2.223
N 0.655 3.173 1.115
O 0.565 3.991 2.010
O 1.397 3.234 0.147
C -0.892 -1.269 -0.572
C 0.493 -1.858 -0.606
C 1.062 -2.376 -1.847
O 1.474 -1.108 -1.326
H 0.605 1.048 -0.500
H -1.557 1.184 2.165
H -1.120 -0.867 -1.562
H -1.626 -2.031 -0.316
H 0.858 -2.265 0.330
H 1.815 -3.150 -1.807
H 0.473 -2.325 -2.755

SMILES: O=C(/C=C(\O)[N+](=O)[O-])C[C@H]1CO1

25
C8H13NO2S
C -2.948 -1.996 0.469
S -1.340 -1.599 -0.228
O -0.550 -2.853 -0.221
C -0.754 -0.669 1.221
N -1.424 0.599 1.441
C -0.282 1.366 1.309
O -0.091 2.545 1.420
C 0.567 0.122 0.996
C 1.276 0.091 -0.339
C 0.625 0.725 -1.596
C 2.020 1.260 -1.984
C 2.449 1.084 -0.513
H -3.445 -2.646 -0.246
H -3.527 -1.082 0.598
H -2.806 -2.520 1.413
H -0.747 -1.373 2.055
H -2.309 0.817 1.869
H 1.276 -0.070 1.802
H 1.598 -0.928 -0.559
H 0.118 0.060 -2.291
H -0.046 1.540 -1.324
H 2.080 2.257 -2.411
H 2.542 0.560 -2.635
H 2.263 1.992 0.059
H 3.454 0.719 -0.305

SMILES: C[S@](=O)[C@@H]1NC(=O)[C@@H]1C1CCC1

26
C10H11F3O2
C 2.066 -3.509 0.501
C 1.316 -2.627 -0.173
C 1.016 -1.324 0.391
C 0.292 -0.317 -0.141
C -0.341 -0.471 -1.470
O -0.595 -1.475 -2.066
O -0.636 0.791 -1.985
C -1.257 0.860 -3.198
F -2.441 0.269 -3.188
F -0.527 0.336 -4.168
F -1.436 2.146 -3.457
C 0.112 0.994 0.563
C 0.472 1.124 2.058
C -0.719 2.095 2.203
C -1.316 1.481 0.920
H 2.300 -4.478 0.088
H 2.459 -3.277 1.483
H 0.921 -2.875 -1.146
H 1.462 -1.136 1.362
H 0.612 1.786 0.000
H 1.468 1.476 2.316
H 0.268 0.194 2.589
H -0.412 3.126 2.039
H -1.307 2.038 3.115
H -1.817 2.136 0.212
H -1.962 0.633 1.153

SMILES: C=C/C=C(\C(=O)OC(F)(F)F)C1CCC1

30
C12H16NP
C 3.748 2.468 -1.837
P 3.177 1.991 -0.158
C 1.396 2.402 -0.326
C 3.091 0.160 -0.418
C 2.442 -0.537 0.744
C 1.391 -1.311 0.638
C 0.348 -2.102 0.518
C -1.058 -1.683 0.585
C -1.432 -0.341 0.698
C -2.765 0.029 0.756
C -3.776 -0.936 0.701
N -5.117 -0.567 0.823
C -3.411 -2.277 0.588
C -2.071 -2.640 0.530
H 3.114 2.041 -2.617
H 3.740 3.553 -1.928
H 4.772 2.127 -1.986
H 1.290 3.480 -0.440
H 0.939 1.903 -1.183
H 0.869 2.108 0.581
H 4.122 -0.188 -0.527
H 2.555 -0.067 -1.342
H 2.875 -0.372 1.726
H 0.527 -3.160 0.358
H -0.664 0.420 0.737
H -3.031 1.075 0.847
H -5.315 0.373 0.520
H -5.764 -1.223 0.422
H -4.179 -3.039 0.550
H -1.809 -3.686 0.440

SMILES: CP(C)CC=C=Cc1ccc(N)cc1